## Tautomers, calculated (isolated molecules, 298.15 K, from a machine-learned potential, ±0.5 kcal/mol)

| tautomer A | tautomer B | ΔH (A to B) (kcal/mol) | ΔG (A to B) (kcal/mol) |
| --- | --- | --- | --- |
| CC(=O)NC(O)C(=O)OCCl | CC(O)=NC(=O)C(O)OCCl | 10.0 | 10.7 |
| CC(=O)NC(O)C(=O)OCCl | C=C(O)NC(O)C(=O)OCCl | 24.7 | 25.7 |
| CC(=O)NC(O)C(=O)OCCl | CC(=O)NC(=O)C(O)OCCl | 4.1 | 4.9 |
| CC(=O)NC(O)C(=O)OCCl | C=C(O)N=C(O)C(O)OCCl | 32.5 | 33.6 |
| O=C(O)C([SiH3])C[SiH3] | OC(O)=C([SiH3])C[SiH3] | 19.4 | 19.6 |
| C=C(C)CNC(=O)CC(C)(C)C | C=C(C)CNC(O)=CC(C)(C)C | 27.3 | 27.2 |
| C=C(C)CNC(=O)CC(C)(C)C | C=C(C)CN=C(O)CC(C)(C)C | 13.6 | 14.1 |
| CC(C)N1CCC(C=O)CC1=O | CC(C)N1CCC(=CO)CC1=O | 7.2 | 7.2 |
| CC(C)N1CCC(C=O)CC1=O | CC(C)N1CCC(C=O)C=C1O | 21.8 | 21.8 |
| CC(C)N1CCC(C=O)CC1=O | CC(C)N1CCC(=CO)C=C1O | 26.1 | 25.8 |
| CC(=O)CC(=O)c1cccc(C)c1 | C=C(O)C=C(O)c1cccc(C)c1 | 15.8 | 16.5 |
| CC(=O)CC(=O)c1cccc(C)c1 | CC(O)=CC(=O)c1cccc(C)c1 | -3.3 | -2.5 |
| CC(=O)CC(=O)c1cccc(C)c1 | C=C(O)CC(=O)c1cccc(C)c1 | 11.0 | 11.8 |
| CC(=O)CC(=O)c1cccc(C)c1 | CC(=O)C=C(O)c1cccc(C)c1 | -2.8 | -2.4 |
| C=CC(C)C[N+](=O)[O-] | C=CC(C)C=[N+]([O-])O | 13.0 | 13.2 |
| CC(C)(CC=O)S(C)(=O)=O | CC(C)(C=CO)S(C)(=O)=O | 7.1 | 7.1 |